## Bond lengths and angles of O=C(Nc1ncc(CCO)s1)N[C@H]1CCSC1, computed (gas phase, atoms numbered as in the SMILES, hydrogens last)

bond	length (Å)
O1=C2	1.218
C2-N3	1.406
N3-C4	1.371
C4:N5	1.300
N5:C6	1.380
C6:C7	1.357
C7-C8	1.494
C8-C9	1.526
C9-O10	1.412
C7:S11	1.739
C2-N12	1.344
N12-C13	1.451
C13-C14	1.527
C14-C15	1.524
C15-S16	1.829
S16-C17	1.825
S11:C4	1.740
C17-C13	1.521
N3-H18	1.005
C6-H19	1.079
C8-H20	1.090
C8-H21	1.092
C9-H22	1.088
C9-H23	1.095
O10-H24	0.961
N12-H25	1.015
C13-H26	1.089
C14-H27	1.091
C14-H28	1.089
C15-H29	1.088
C15-H30	1.086
C17-H31	1.088
C17-H32	1.088

angle	value (degrees)
O1-C2-N3	118.6
O1-C2-N12	125.4
N3-C2-N12	116.1
C2-N3-C4	129.2
N3-C4-N5	125.4
N3-C4-S11	119.7
N5-C4-S11	115.0
C4-N5-C6	110.1
N5-C6-C7	116.9
C6-C7-C8	129.1
C6-C7-S11	108.7
C8-C7-S11	122.1
C7-C8-C9	112.0
C8-C9-O10	112.0